Calculated positions (Å) and forces (meV/Å, ±9), a distorted molecule. Atoms in the order of the SMILES, hydrogens last

## CC(=O)Nc1ccc([S@](C)=O)[nH]1

Energy above the relaxed shape: 1148 meV

atom x y z Fx Fy Fz
C1 -2.405 -2.219 -2.183 31 -16 5
C2 -1.340 -1.570 -1.338 68 -95 -49
O3 -0.193 -1.982 -1.311 -58 41 5
N4 -1.750 -0.495 -0.604 -3 67 44
C5 -0.946 0.250 0.256 41 -45 -18
C6 -1.289 1.351 1.012 35 37 51
C7 -0.133 1.705 1.755 -23 50 63
C8 0.858 0.819 1.404 235 -425 29
S9 2.531 0.702 1.919 972 -4623 -155
C10 3.276 1.446 0.459 254 -327 -30
O11 2.972 -1.021 1.843 -1482 5351 -69
N12 0.354 -0.064 0.483 -51 40 -31
H13 -2.510 -3.254 -1.864 -2 12 1
H14 -2.069 -2.223 -3.217 0 7 7
H15 -3.369 -1.722 -2.118 -25 9 -2
H16 -2.711 -0.213 -0.665 4 0 0
H17 -2.255 1.828 1.040 31 1 4
H18 -0.034 2.513 2.458 -7 4 9
H19 4.354 1.410 0.602 -39 -12 -20
H20 2.933 2.475 0.368 -60 -42 95
H21 2.990 0.858 -0.411 22 18 20
H22 0.811 -0.878 0.098 58 -52 40